Reaction energies, calculated (isolated molecules, 298.15 K, ±3 kJ/mol):

reaction: type; reaction enthalpy (kJ/mol); Gibbs energy of reaction (kJ/mol)
- C#CCC=CC(C)(C)C + Br (hydrogen bromide) -> C#CCC(Br)CC(C)(C)C: addition of hydrogen bromide to the C=C bond; -65.8; -19.4
- C#CCC=CC(C)(C)C + ClCl (chlorine) -> C#CCC=CC(C)(C)CCl + Cl (hydrogen chloride): chlorination of a saturated carbon; -120.1; -117.7
- C#CCC=CC(C)(C)C + ClCl (chlorine) -> C#CC(Cl)C=CC(C)(C)C + Cl (hydrogen chloride): chlorination of a saturated carbon; -110.4; -108.0
- C#CCC=CC(C)(C)C + Cl (hydrogen chloride) -> C#CCCC(Cl)C(C)(C)C: addition of hydrogen chloride to the C=C bond; -65.7; -19.2
- C#CCC=CC(C)(C)C + C (methane) -> C#CCC=CC + CC(C)C (isobutane): exchange of groups with methane; 18.2; 9.5
- C#CCC=CC(C)(C)C + Br (hydrogen bromide) -> C#CCCC(Br)C(C)(C)C: addition of hydrogen bromide to the C=C bond; -73.0; -25.9
- C#CCC=CC(C)(C)C + C=CC=C (1,3-butadiene) -> C#CCC1CC=CCC1C(C)(C)C: Diels-Alder reaction with 1,3-butadiene; -145.2; -78.1
- C#CCC=CC(C)(C)C + O (water) -> C#CCC(O)CC(C)(C)C: addition of water to the C=C bond; -44.3; 4.0
- C=C(C=CF)B(O)O + C=CC=C (1,3-butadiene) -> OB(O)C1(C=CF)CC=CCC1: Diels-Alder reaction with 1,3-butadiene; -139.9; -77.8
- C=C(C=CF)B(O)O + [H][H] (hydrogen) -> C=C(CCF)B(O)O: hydrogenation of the C=C bond; -111.6; -77.4
- C=C(C=CF)B(O)O + BrBr (bromine) -> OB(O)C(Br)(C=CF)CBr: addition of bromine to the C=C bond; -98.7; -52.7
- C=C(C=CF)B(O)O + O (water) -> C=C(CC(O)F)B(O)O: addition of water to the C=C bond; -80.0; -32.3
- C=C(C=CF)B(O)O + [H][H] (hydrogen) -> CC(C=CF)B(O)O: hydrogenation of the C=C bond; -109.0; -74.0
- C=C(C=CF)B(O)O + Br (hydrogen bromide) -> C=C(CC(F)Br)B(O)O: addition of hydrogen bromide to the C=C bond; -62.4; -19.0
- C=C(C=CF)B(O)O + C (methane) -> C=C(C)B(O)O + C=CF: exchange of groups with methane; 27.3; 16.8
- C=C(C=CF)B(O)O + Cl (hydrogen chloride) -> C=C(B(O)O)C(Cl)CF: addition of hydrogen chloride to the C=C bond; -51.2; -6.9
- NCN=CCBr + C (methane) -> C=NCN + CCBr (bromoethane): exchange of groups with methane; 27.8; 20.5
- NCN=CCBr + ClCl (chlorine) -> NCN=CC(Cl)Br + Cl (hydrogen chloride): chlorination of a saturated carbon; -106.6; -104.4
- NCN=CCBr + Cl (hydrogen chloride) -> NCN=CCCl + Br (hydrogen bromide): exchange of bromine for chlorine; 11.2; 10.7
- NCN=CCBr + N (ammonia) -> NCC=NCN + Br (hydrogen bromide): exchange of bromine for amino; 20.7; 22.4
- NCN=CCBr + C (methane) -> CBr (bromomethane) + CC=NCN: exchange of groups with methane; 10.0; 4.6
- NCN=CCBr + [H][H] (hydrogen) -> NCNCCBr: hydrogenation of the C=N bond; -91.5; -53.8
- NCN=CCBr + ClCl (chlorine) -> NC(Cl)N=CCBr + Cl (hydrogen chloride): chlorination of a saturated carbon; -138.7; -136.0
- CS(=O)c1ccc(N)o1 + ClCl (chlorine) -> Nc1ccc(S(=O)CCl)o1 + Cl (hydrogen chloride): chlorination of a saturated carbon; -97.8; -96.4
- CS(=O)c1ccc(N)o1 + ClCl (chlorine) -> CS(=O)c1oc(N)cc1Cl + Cl (hydrogen chloride): chlorination of the aromatic ring; -107.5; -105.5
- CS(=O)c1ccc(N)o1 + ClCl (chlorine) -> CS(=O)c1cc(Cl)c(N)o1 + Cl (hydrogen chloride): chlorination of the aromatic ring; -110.4; -108.1
- CS(=O)c1ccc(N)o1 + O[N+](=O)[O-] (nitric acid) -> CS(=O)c1cc([N+](=O)[O-])c(N)o1 + O (water): nitration of the aromatic ring with nitric acid; -136.8; -128.9
- CS(=O)c1ccc(N)o1 + O[N+](=O)[O-] (nitric acid) -> CS(=O)c1oc(N)cc1[N+](=O)[O-] + O (water): nitration of the aromatic ring with nitric acid; -104.5; -97.5
- O=Cc1ccc(S)o1 + OO (hydrogen peroxide) -> O=C(O)c1ccc(S)o1 + O (water): oxidation of the C(=O)-H group with hydrogen peroxide; -359.0; -353.3
- O=Cc1ccc(S)o1 + CO (methanol) -> COC(O)c1ccc(S)o1: addition of methanol to the carbonyl group; -34.6; 17.9
- O=Cc1ccc(S)o1 + CN (methylamine) -> CN=Cc1ccc(S)o1 + O (water): imine formation with methylamine; -24.9; -19.5
- O=Cc1ccc(S)o1 + C (methane) -> C=O (formaldehyde) + Cc1ccc(S)o1: exchange of groups with methane; 39.3; 33.6
- O=Cc1ccc(S)o1 + O[N+](=O)[O-] (nitric acid) -> O=Cc1cc([N+](=O)[O-])c(S)o1 + O (water): nitration of the aromatic ring with nitric acid; -113.4; -105.2
- O=Cc1ccc(S)o1 + C#N (hydrogen cyanide) -> N#CC(O)c1ccc(S)o1: addition of hydrogen cyanide to the carbonyl group; -36.9; 8.3
- O=Cc1ccc(S)o1 + ClCl (chlorine) -> O=Cc1cc(Cl)c(S)o1 + Cl (hydrogen chloride): chlorination of the aromatic ring; -107.4; -105.3
- O=Cc1ccc(S)o1 + NO (hydroxylamine) -> ON=Cc1ccc(S)o1 + O (water): oxime formation; -58.2; -51.1
- O=CCNC(=O)NCO + C (methane) -> C=O (formaldehyde) + CCNC(=O)NCO: exchange of groups with methane; 44.5; 38.5
- O=CCNC(=O)NCO + O (water) -> NCC=O + O=C(O)NCO: hydrolysis of the C(=O)-N bond; 20.1; 12.3
- O=CCNC(=O)NCO + OO (hydrogen peroxide) -> O=C(O)CNC(=O)NCO + O (water): oxidation of the C(=O)-H group with hydrogen peroxide; -365.1; -360.0
- O=CCNC(=O)NCO + O (water) -> O=C(NCO)NCC(O)O: hydration of the carbonyl group; -41.2; 8.7
- O=CCNC(=O)NCO + [H][H] (hydrogen) -> O=C(NCO)NCCO: hydrogenation of the C=O bond; -74.6; -38.9
- O=CCNC(=O)NCO + CO (methanol) -> COC(O)CNC(=O)NCO: addition of methanol to the carbonyl group; -42.1; 11.7
- O=CCNC(=O)NCO -> O=CCNC(=O)NC=O + [H][H] (hydrogen): loss of hydrogen from the alcohol; 31.5; -4.1
- O=CCNC(=O)NCO + O (water) -> NCO + O=CCNC(=O)O: hydrolysis of the C(=O)-N bond; 20.6; 12.7